Electron affinities of radicals (computed, gas phase, 298.15 K, ±2 kJ/mol)

| radical | anion | electron affinity (kJ/mol) |
| --- | --- | --- |
| [CH2]C(=O)Nc1cnccc1C=C | C=Cc1ccncc1NC([CH2-])=O | 203 |
| [CH2]C(=O)Oc1cnccc1C=C | C=Cc1ccncc1OC([CH2-])=O | 230 |
| [CH2]S(=O)(=O)c1cnccc1C=C | C=Cc1ccncc1S([CH2-])(=O)=O | 254 |
| C=Cc1ccncc1[N]C(C)=O | C=Cc1ccncc1[N-]C(C)=O | 287 |
| C=Cc1ccncc1C([NH])=O | C=Cc1ccncc1C([NH-])=O | 317 |